Computed bond dissociation enthalpies of COC(=O)c1cocc1C(C)=O (isolated molecules, 298.15 K, ±0.5 kcal/mol)

bond,radicals formed,bond dissociation enthalpy (kcal/mol)
C-H,COC(=O)c1co[c]c1C(C)=O + hydrogen atom ([H]),121.1
C-H,COC(=O)c1[c]occ1C(C)=O + hydrogen atom ([H]),120.7
C-C,CO[C]=O + CC(=O)c1[c]coc1,112.0
C-C,COC(=O)c1[c]coc1 + acetyl radical (C[C]=O),103.4
C-O,methoxy radical (C[O]) + CC(=O)c1cocc1[C]=O,99.6
C-H,[CH2]OC(=O)c1cocc1C(C)=O + hydrogen atom ([H]),99.4
C-H,[CH2]C(=O)c1cocc1C(=O)OC + hydrogen atom ([H]),95.6
C-O,methyl radical ([CH3]) + CC(=O)c1cocc1C([O])=O,88.7
C-C,COC(=O)c1cocc1[C]=O + methyl radical ([CH3]),85.5